Reaction enthalpies from bond strengths, computed (isolated molecules, 298.15 K, bond dissociation enthalpies in kcal/mol, machine-learned potential, ±0.6 kcal/mol)

benzyl alcohol (OCc1ccccc1) + ammonia (N) -> NCO + benzene (c1ccccc1): ΔH 5.5 kcal/mol
  broken: C-C in benzyl alcohol (OCc1ccccc1) 99.0, N-H in ammonia (N) 107.2
  formed: C-N in NCO 88.1, C-H in benzene (c1ccccc1) 112.6

biphenyl (c1ccc(-c2ccccc2)cc1) + hydrogen chloride (Cl) -> Clc1cccc(-c2ccccc2)c1 + hydrogen ([H][H]): ΔH 14.6 kcal/mol
  broken: C-H in biphenyl (c1ccc(-c2ccccc2)cc1) 112.6, Cl-H in hydrogen chloride (Cl) 103.0
  formed: C-Cl in Clc1cccc(-c2ccccc2)c1 96.9, H-H in hydrogen ([H][H]) 104.1

phenoxybenzene (c1ccc(Oc2ccccc2)cc1) + hydrogen peroxide (OO) -> Oc1ccccc1Oc1ccccc1 + water (O): ΔH -68.3 kcal/mol
  broken: C-H in phenoxybenzene (c1ccc(Oc2ccccc2)cc1) 113.6, O-O in hydrogen peroxide (OO) 50.1
  formed: C-O in Oc1ccccc1Oc1ccccc1 113.4, H-O in water (O) 118.6

C#CCC(=O)c1cccc(-c2ccccc2)c1 + hydrogen sulfide (S) -> thiophenol (Sc1ccccc1) + C#CCC(=O)c1ccccc1: ΔH 9.0 kcal/mol
  broken: C-C in C#CCC(=O)c1cccc(-c2ccccc2)c1 118.5, S-H in hydrogen sulfide (S) 90.9
  formed: C-S in thiophenol (Sc1ccccc1) 87.6, C-H in C#CCC(=O)c1ccccc1 112.8

C#CCC(=O)c1cccc(C(C)(C)C)c1 + hydrogen peroxide (OO) -> hydroxymethylacetylene (C#CCO) + CC(C)(C)c1cccc(C(=O)O)c1: ΔH -68.5 kcal/mol
  broken: C-C in C#CCC(=O)c1cccc(C(C)(C)C)c1 71.6, O-O in hydrogen peroxide (OO) 50.1
  formed: C-O in hydroxymethylacetylene (C#CCO) 80.6, C-O in CC(C)(C)c1cccc(C(=O)O)c1 109.6